**Effects of one substituent (computed, isolated molecules, 298.15 K, ±0.5 kcal/mol)**

Bond dissociation enthalpy

{"substituent": "acetamido", "molecule": "CC(=O)NCOC(=O)NCC(N)=O", "product": "CC(=O)NCOC([NH])=O + [CH2]C(N)=O", "bond_dissociation_enthalpy_kcal_per_mol": 91.5}
{"substituent": "isopropyl", "molecule": "CC(C)COC(=O)NCC(N)=O", "product": "CC(C)COC([NH])=O + [CH2]C(N)=O", "bond_dissociation_enthalpy_kcal_per_mol": 93.9}
{"substituent": "benzyl", "molecule": "NC(=O)CNC(=O)OCCc1ccccc1", "product": "[CH2]C(N)=O + [NH]C(=O)OCCc1ccccc1", "bond_dissociation_enthalpy_kcal_per_mol": 94.0}
{"substituent": "cyano", "molecule": "N#CCOC(=O)NCC(N)=O", "product": "N#CCOC([NH])=O + [CH2]C(N)=O", "bond_dissociation_enthalpy_kcal_per_mol": 95.0}
{"substituent": "carbamoyl", "molecule": "NC(=O)CNC(=O)OCC(N)=O", "product": "[CH2]C(N)=O + [NH]C(=O)OCC(N)=O", "bond_dissociation_enthalpy_kcal_per_mol": 95.5}

Deprotonation enthalpy

{"substituent": "nitro", "molecule": "CC(=O)OCC(C)C[N+](=O)[O-]", "product": "CC(=O)OCC(C)[CH-][N+](=O)[O-]", "deprotonation_enthalpy_kcal_per_mol": 350.6}
{"substituent": "carboxy", "molecule": "CC(=O)OCC(C)CC(=O)O", "product": "CC(=O)OCC(C)[CH-]C(=O)O", "deprotonation_enthalpy_kcal_per_mol": 362.1}
{"substituent": "methylsulfonyl", "molecule": "CC(=O)OCC(C)CS(C)(=O)=O", "product": "CC(=O)OCC(C)[CH-]S(C)(=O)=O", "deprotonation_enthalpy_kcal_per_mol": 364.7}
{"substituent": "methoxycarbonyl", "molecule": "COC(=O)CC(C)COC(C)=O", "product": "COC(=O)[CH-]C(C)COC(C)=O", "deprotonation_enthalpy_kcal_per_mol": 365.4}
{"substituent": "carbamoyl", "molecule": "CC(=O)OCC(C)CC(N)=O", "product": "CC(=O)OCC(C)[CH-]C(N)=O", "deprotonation_enthalpy_kcal_per_mol": 369.1}

Proton affinity

{"substituent": "H", "molecule": "N#CC(N)CC1CC1", "product": "N#CC([NH3+])CC1CC1", "proton_affinity_kcal_per_mol": 207.0}
{"substituent": "chloromethyl", "molecule": "N#CC(N)(CCl)CC1CC1", "product": "N#CC([NH3+])(CCl)CC1CC1", "proton_affinity_kcal_per_mol": 207.4}
{"substituent": "4-pyridyl", "molecule": "N#CC(N)(CC1CC1)c1ccncc1", "product": "N#CC([NH3+])(CC1CC1)c1ccncc1", "proton_affinity_kcal_per_mol": 207.4}
{"substituent": "acetoxy", "molecule": "CC(=O)OC(N)(C#N)CC1CC1", "product": "CC(=O)OC([NH3+])(C#N)CC1CC1", "proton_affinity_kcal_per_mol": 208.7}
{"substituent": "4-aminophenyl", "molecule": "N#CC(N)(CC1CC1)c1ccc(N)cc1", "product": "N#CC([NH3+])(CC1CC1)c1ccc(N)cc1", "proton_affinity_kcal_per_mol": 217.8}